# Computed electron affinities of radicals (gas phase, 298.15 K, ±0.03 eV)

radical,anion,electron affinity (eV)
[CH2]C(=O)c1c[nH]c2cc(C)ccc12,[CH2-]C(=O)c1c[nH]c2cc(C)ccc12,1.834
[CH2]C(=O)c1c[nH]c2cc(C(N)=O)ccc12,[CH2-]C(=O)c1c[nH]c2cc(C(N)=O)ccc12,2.055
CC(=O)Oc1ccc2c([S])c[nH]c2c1,CC(=O)Oc1ccc2c([S-])c[nH]c2c1,2.090
[CH2]C(=O)c1c[nH]c2cc(C(F)(F)F)ccc12,[CH2-]C(=O)c1c[nH]c2cc(C(F)(F)F)ccc12,2.124
[CH2]C(=O)c1c[nH]c2cc(C#N)ccc12,[CH2-]C(=O)c1c[nH]c2cc(C#N)ccc12,2.235
[CH2]C(=O)Oc1ccc2c(S)c[nH]c2c1,[CH2-]C(=O)Oc1ccc2c(S)c[nH]c2c1,2.242
[CH2]C(=O)Oc1ccc2c([N+](=O)[O-])c[nH]c2c1,[CH2-]C(=O)Oc1ccc2c([N+](=O)[O-])c[nH]c2c1,2.488
CC(=O)Oc1ccc2c(c1)[N]C=C2S,CC(=O)Oc1ccc2c(S)c[n-]c2c1,2.748
CC(=O)C1=C[N]c2cc(C)ccc21,CC(=O)c1c[n-]c2cc(C)ccc12,3.002
CC(=O)c1c[nH]c2cc(C([NH])=O)ccc12,CC(=O)c1c[nH]c2cc(C([NH-])=O)ccc12,3.151
CC(=O)C1=C[N]c2cc(C(N)=O)ccc21,CC(=O)c1c[n-]c2cc(C(N)=O)ccc12,3.397
CC(=O)C1=C[N]c2cc(C(F)(F)F)ccc21,CC(=O)c1c[n-]c2cc(C(F)(F)F)ccc12,3.513
CC(=O)C1=C[N]c2cc(C#N)ccc21,CC(=O)c1c[n-]c2cc(C#N)ccc12,3.654
CC(=O)Oc1ccc2c(c1)[N]C=C2[N+](=O)[O-],CC(=O)Oc1ccc2c([N+](=O)[O-])c[n-]c2c1,3.660